# Electron affinities of radicals, computed (gas phase, 298.15 K, ±2 kJ/mol)

radical                      anion                         electron affinity (kJ/mol)
[CH2]S(=O)C=CC=Nc1ccc(N)cc1  [CH2-]S(=O)C=CC=Nc1ccc(N)cc1  208.1
CS(=O)C=CC=Nc1ccc([NH])cc1   CS(=O)C=CC=Nc1ccc([NH-])cc1   220.3
C[Si](C)(C)N=CC=C[S]         C[Si](C)(C)N=CC=C[S-]         241.0